Enthalpies of isomers of C11H19NS, calculated (gas phase, 298.15 K, ±0.2 kcal/mol)

isomer	enthalpy above the lowest of these (kcal/mol)
C1CC[C@@]23NCC[C@@H]2SCC[C@H]3C1	0.0
C1CC[C@@]23NCC[C@@H]2SCC[C@@H]3C1	1.5
C1CC[C@@]23NCC[C@H]2SCC[C@H]3C1	1.7
C1CC[C@@]23NCC[C@H]2SCC[C@@H]3C1	16.2